Relaxed molecules: calculated positions (Å); atoms in the order of the SMILES, hydrogens last

## C=C(C)C[C@H](CO)c1ccc(N)cc1

C5 [C@H]: H22, C6, C8 anticlockwise seen from C4

atom x y z
C1 -3.153 -1.978 -1.471
C2 -2.488 -0.822 -1.513
C3 -2.582 0.101 -2.693
C4 -1.617 -0.374 -0.372
C5 -0.145 -0.156 -0.756
C6 0.470 -1.445 -1.292
O7 1.811 -1.272 -1.708
C8 0.662 0.375 0.405
C9 0.736 -0.311 1.620
C10 1.501 0.165 2.675
C11 2.225 1.353 2.548
N12 3.045 1.800 3.586
C13 2.163 2.043 1.338
C14 1.394 1.555 0.289
H15 -3.793 -2.289 -2.287
H16 -3.077 -2.639 -0.618
H17 -2.865 1.105 -2.375
H18 -3.316 -0.255 -3.412
H19 -1.622 0.187 -3.204
H20 -2.003 0.570 0.025
H21 -1.677 -1.107 0.435
H22 -0.092 0.587 -1.556
H23 0.395 -2.229 -0.528
H24 -0.077 -1.789 -2.168
H25 2.298 -0.902 -0.967
H26 0.190 -1.237 1.752
H27 1.543 -0.388 3.605
H28 3.230 2.789 3.570
H29 2.757 1.498 4.502
H30 2.725 2.960 1.216
H31 1.363 2.105 -0.644

## C(=C/C1CCC1)/C=N/c1ccco1

C1=C2 Z: C7 and C3 on the same side
C7=N8 E: C1 and C9 on opposite sides

atom x y z
C1 -1.605 -0.207 -0.704
C2 -1.554 -1.347 0.009
C3 -0.448 -1.831 0.870
C4 -0.780 -2.255 2.326
C5 0.235 -3.408 2.175
C6 0.070 -3.277 0.647
C7 -0.559 0.790 -0.757
N8 -0.713 1.836 -1.493
C9 0.279 2.778 -1.537
C10 0.338 3.934 -2.259
C11 1.588 4.546 -1.943
C12 2.196 3.722 -1.053
O13 1.420 2.638 -0.789
H14 -2.482 0.016 -1.298
H15 -2.415 -2.007 -0.041
H16 0.398 -1.144 0.879
H17 -1.800 -2.635 2.385
H18 -0.626 -1.519 3.112
H19 -0.005 -4.363 2.636
H20 1.230 -3.100 2.492
H21 0.942 -3.408 0.012
H22 -0.737 -3.914 0.285
H23 0.346 0.641 -0.172
H24 -0.428 4.282 -2.926
H25 1.980 5.472 -2.320
H26 3.136 3.763 -0.536

## CC(=O)NC(=C=O)CB(O)O

atom x y z
C1 1.020 2.916 -0.774
C2 1.242 1.445 -0.587
O3 2.354 0.934 -0.474
N4 0.169 0.634 -0.537
C5 0.393 -0.754 -0.406
C6 1.638 -1.226 -0.353
O7 2.572 -1.923 -0.274
C8 -0.802 -1.661 -0.300
B9 -1.595 -1.501 1.061
O10 -1.008 -1.010 2.187
O11 -2.899 -1.883 1.107
H12 -0.035 3.175 -0.814
H13 1.492 3.448 0.049
H14 1.504 3.229 -1.696
H15 -0.762 0.971 -0.696
H16 -0.462 -2.698 -0.357
H17 -1.463 -1.529 -1.161
H18 -0.088 -0.776 2.033
H19 -3.270 -1.788 1.987

## NC[C@H](CC(F)F)c1ccc(Cl)cc1

C3 [C@H]: H19, C4, C8 anticlockwise seen from C2

atom x y z
N1 1.338 -1.438 2.077
C2 1.886 -0.526 1.082
C3 1.019 -0.536 -0.174
C4 1.664 0.318 -1.266
C5 0.904 0.271 -2.561
F6 0.882 -1.003 -3.044
F7 1.532 1.037 -3.494
C8 -0.393 -0.089 0.133
C9 -1.468 -0.956 -0.052
C10 -2.772 -0.561 0.228
C11 -3.001 0.721 0.703
Cl12 -4.617 1.226 1.060
C13 -1.949 1.608 0.899
C14 -0.654 1.197 0.613
H15 1.938 -1.478 2.890
H16 0.435 -1.107 2.394
H17 2.886 -0.873 0.818
H18 1.987 0.509 1.437
H19 0.973 -1.569 -0.523
H20 1.726 1.362 -0.954
H21 2.678 -0.031 -1.469
H22 -0.127 0.612 -2.487
H23 -1.282 -1.956 -0.422
H24 -3.601 -1.237 0.080
H25 -2.147 2.603 1.270
H26 0.160 1.893 0.768

## CC/C=C(\C#N)C1CC1

C3=C4 Z: C2 and C5 on the same side

atom x y z
C1 0.276 2.275 -1.805
C2 1.018 1.834 -0.544
C3 0.780 0.390 -0.248
C4 0.187 -0.104 0.849
C5 -0.251 0.789 1.889
N6 -0.616 1.479 2.745
C7 -0.073 -1.547 1.102
C8 -1.447 -2.102 0.840
C9 -0.291 -2.497 -0.035
H10 0.568 1.668 -2.662
H11 -0.800 2.174 -1.672
H12 0.495 3.315 -2.038
H13 0.715 2.446 0.305
H14 2.091 1.987 -0.686
H15 1.098 -0.321 -1.001
H16 0.428 -1.942 1.975
H17 -2.176 -1.425 0.421
H18 -1.838 -2.827 1.537
H19 -0.273 -2.100 -1.038
H20 0.107 -3.494 0.065

## C#CCc1nccc(-c2ccc(N)cc2)n1

atom x y z
C1 3.416 0.389 3.299
C2 3.562 -0.095 2.205
C3 3.734 -0.692 0.883
C4 2.450 -1.282 0.353
N5 2.448 -2.590 0.098
C6 1.291 -3.079 -0.361
C7 0.172 -2.297 -0.563
C8 0.284 -0.930 -0.288
C9 -0.828 0.017 -0.472
C10 -0.769 1.283 0.118
C11 -1.804 2.188 -0.032
C12 -2.933 1.860 -0.790
N13 -3.997 2.746 -0.898
C14 -2.995 0.598 -1.387
C15 -1.958 -0.306 -1.227
N16 1.438 -0.434 0.175
H17 3.287 0.817 4.262
H18 4.483 -1.479 0.922
H19 4.077 0.075 0.187
H20 1.268 -4.143 -0.564
H21 -0.751 -2.738 -0.906
H22 0.104 1.543 0.698
H23 -1.747 3.159 0.442
H24 -3.761 3.713 -0.757
H25 -4.584 2.614 -1.703
H26 -3.859 0.328 -1.980
H27 -2.031 -1.266 -1.719